Heats of reaction (calculated, isolated molecules, 298.15 K, ±0.6 to 1.2 kcal/mol)

| reaction | type | ΔH (kcal/mol) |
| --- | --- | --- |
| ONc1nnoc1Cl + hydrogen bromide, Br = ONc1nnoc1Br + hydrogen chloride, Cl | reverse of the exchange of bromine for chlorine | -1.2 |
| O=C(O)c1cc(C(Cl)(Oc2nc(Br)c[nH]2)OC(F)(F)F)sn1 + hydrogen chloride, Cl = O=C(O)c1cc(C(Oc2nc(Br)c[nH]2)OC(F)(F)F)sn1 + chlorine, ClCl | reverse of the chlorination of a saturated carbon | 19.1 |
| COC(=O)c1cc(C(Oc2nc(Br)c[nH]2)OC(F)(F)F)sn1 + water, O = O=C(O)c1cc(C(Oc2nc(Br)c[nH]2)OC(F)(F)F)sn1 + methanol, CO | reverse of the esterification with methanol | 3.5 |
| FC(F)(F)OC(Oc1nc(Br)c[nH]1)c1ccns1 + carbon dioxide, O=C=O = O=C(O)c1cc(C(Oc2nc(Br)c[nH]2)OC(F)(F)F)sn1 | reverse of the loss of carbon dioxide | 5.6 |
| O=C(O)c1nsc(C(Oc2nc(Br)c[nH]2)OC(F)(F)F)c1[N+](=O)[O-] + water, O = O=C(O)c1cc(C(Oc2nc(Br)c[nH]2)OC(F)(F)F)sn1 + nitric acid, O[N+](=O)[O-] | reverse of the nitration of the aromatic ring with nitric acid | 17.4 |
| CC(=O)c1cc(S(=O)(=O)CCl)no1 + hydrogen chloride, Cl = CC(=O)c1cc(S(C)(=O)=O)no1 + chlorine, ClCl | reverse of the chlorination of a saturated carbon | 21.9 |
| CN=C(C)c1cc(S(C)(=O)=O)no1 + water, O = CC(=O)c1cc(S(C)(=O)=O)no1 + methylamine, CN | reverse of the imine formation with methylamine | 3.2 |
| CC(O)(O)c1cc(S(C)(=O)=O)no1 = CC(=O)c1cc(S(C)(=O)=O)no1 + water, O | reverse of the hydration of the carbonyl group | 4.7 |
| COC(C)(O)c1cc(S(C)(=O)=O)no1 = CC(=O)c1cc(S(C)(=O)=O)no1 + methanol, CO | reverse of the addition of methanol to the carbonyl group | 9.4 |